Conformers, computed (isolated molecules, atoms numbered as in the SMILES, hydrogens last, ±0.4 kJ/mol)

CC(=O)NC/C=N/CC(C)C:

conformer: shape | ΔE (kJ/mol)
- 1: C1-C2-N4-C5 180°; C2-N4-C5-C6 178°; N4-C5-C6-N7 1°; C6-N7-C8-C9 121°; N7-C8-C9-C10 -62° | 0.0
- 2: C1-C2-N4-C5 180°; C2-N4-C5-C6 -179°; N4-C5-C6-N7 1°; C6-N7-C8-C9 -119°; N7-C8-C9-C10 -60° | 1.6
- 3: C1-C2-N4-C5 -178°; C2-N4-C5-C6 178°; N4-C5-C6-N7 0°; C6-N7-C8-C9 -123°; N7-C8-C9-C10 -62° | 2.1
- 4: C1-C2-N4-C5 -177°; C2-N4-C5-C6 86°; N4-C5-C6-N7 120°; C6-N7-C8-C9 -124°; N7-C8-C9-C10 -173° | 10.9

CC(=O)NC/C=N\CC(C)C:

- 1: C1-C2-N4-C5 179°; C2-N4-C5-C6 -75°; N4-C5-C6-N7 176°; C6-N7-C8-C9 -113°; N7-C8-C9-C10 -170° | 0.0
- 2: C1-C2-N4-C5 -178°; C2-N4-C5-C6 80°; N4-C5-C6-N7 -146°; C6-N7-C8-C9 92°; N7-C8-C9-C10 -177° | 2.5
- 3: C1-C2-N4-C5 180°; C2-N4-C5-C6 -78°; N4-C5-C6-N7 -178°; C6-N7-C8-C9 -119°; N7-C8-C9-C10 -60° | 2.9
- 4: C1-C2-N4-C5 -178°; C2-N4-C5-C6 84°; N4-C5-C6-N7 -123°; C6-N7-C8-C9 -84°; N7-C8-C9-C10 -59° | 4.1
- 5: C1-C2-N4-C5 175°; C2-N4-C5-C6 -75°; N4-C5-C6-N7 -80°; C6-N7-C8-C9 127°; N7-C8-C9-C10 170° | 4.3